Bond strengths, computed (gas phase, 298.15 K, machine-learned potential, ±0.5 kcal/mol)

**N#Cc1ncc(CN)cn1**

bond	radicals formed	bond dissociation enthalpy (kcal/mol)
C-N	[CH2]c1cnc(C#N)nc1 + amino radical, [NH2]	73.3
C-H	N#Cc1ncc([CH]N)cn1 + hydrogen atom, [H]	77.9
C-C	N#Cc1nc[c]cn1 + [CH2]N	98.5
N-H	N#Cc1ncc(C[NH])cn1 + hydrogen atom, [H]	100.6
C-H	N#Cc1n[c]c(CN)cn1 + hydrogen atom, [H]	107.2
C-C	[C]#N + NCc1cn[c]nc1	125.6

**N#Cc1ncc(F)cn1**

bond	radicals formed	bond dissociation enthalpy (kcal/mol)
C-H	N#Cc1n[c]c(F)cn1 + hydrogen atom, [H]	108.9
C-F	N#Cc1nc[c]cn1 + fluorine atom, [F]	125.1
C-C	[C]#N + Fc1cn[c]nc1	125.5

**N#Cc1ncc(N)cn1**

bond	radicals formed	bond dissociation enthalpy (kcal/mol)
N-H	N#Cc1ncc([NH])cn1 + hydrogen atom, [H]	94.0
C-H	N#Cc1n[c]c(N)cn1 + hydrogen atom, [H]	106.8
C-N	N#Cc1nc[c]cn1 + amino radical, [NH2]	107.5
C-C	[C]#N + Nc1cn[c]nc1	127.5